Reaction thermochemistry, calculated (gas phase, 298.15 K, ±0.03 eV)

reaction                                                           ΔH (eV)  ΔG (eV)
SC1C=CNC=C1 + BrBr ⇌ SC1C=CNC(Br)C1Br                              -1.022   -0.512
SC1C=CNC=C1 + Br ⇌ SC1C=CNC(Br)C1                                  -0.594   -0.111
SC1C=CNC=C1 + Br ⇌ SC1C=CNCC1Br                                    -0.419   0.068
SC1C=CNC=C1 + O ⇌ OC1CNC=CC1S                                      -0.213   0.307
NCC(=O)NCCO + ClCl ⇌ NCC(=O)NCC(O)Cl + Cl                          -1.554   -1.506
NCC(=O)NCCO ⇌ C=CNC(=O)CN + O                                      0.317    -0.181
NCC(=O)NCCO + ClCl ⇌ NCC(=O)NC(Cl)CO + Cl                          -1.285   -1.246
NCC(=O)NCCO + C ⇌ CC(=O)NCCO + CN                                  0.287    0.169
N#CCC=NCS + C ⇌ C#N + CCC=NCS                                      0.297    0.279
N#CCC=NCS + [H][H] ⇌ N#CCCNCS                                      -1.023   -0.639
N#CCC=NCS + ClCl ⇌ N#CCC=NC(S)Cl + Cl                              -1.232   -1.196
N#CCC=NCS + ClCl ⇌ N#CC(Cl)C=NCS + Cl                              -0.960   -0.938
OCc1cc(F)n[nH]1 + ClCl ⇌ OC(Cl)c1cc(F)n[nH]1 + Cl                  -1.371   -1.332
OCc1cc(F)n[nH]1 + ClCl ⇌ OCc1[nH]nc(F)c1Cl + Cl                    -1.070   -1.066
OCc1cc(F)n[nH]1 ⇌ O=Cc1cc(F)n[nH]1 + [H][H]                        0.658    0.301
OCc1cc(F)n[nH]1 + O[N+](=O)[O-] ⇌ O=[N+]([O-])c1c(F)n[nH]c1CO + O  -1.154   -1.092
CSCC(C)(C)C(C)C + C ⇌ CC(C)C(C)(C)C + CSC                          0.134    0.051
CSCC(C)(C)C(C)C + OO ⇌ CC(C)C(C)(C)CS(C)=O + O                     -2.257   -2.179
CSCC(C)(C)C(C)C + ClCl ⇌ CSCC(C)(CCl)C(C)C + Cl                    -1.247   -1.220
CSCC(C)(C)C(C)C + ClCl ⇌ CSC(Cl)C(C)(C)C(C)C + Cl                  -1.272   -1.232
C=C(C)P(C)C + O ⇌ CP(C)C(C)(C)O                                    -0.482   0.026
C=C(C)P(C)C + O ⇌ CC(CO)P(C)C                                      -0.315   0.179
C=C(C)P(C)C + [H][H] ⇌ CC(C)P(C)C                                  -1.253   -0.873
C=C(C)P(C)C + ClCl ⇌ C=C(C)P(C)CCl + Cl                            -1.202   -1.166
CSCCCCC=[N+]=[N-] + ClCl ⇌ CSC(Cl)CCCC=[N+]=[N-] + Cl              -1.331   -1.291
CSCCCCC=[N+]=[N-] + O ⇌ CSCCCCCO + N#N                             -2.464   -2.457
CSCCCCC=[N+]=[N-] + C ⇌ C=[N+]=[N-] + CCCCCSC                      0.139    0.049
CSCCCCC=[N+]=[N-] + C ⇌ CC=[N+]=[N-] + CCCCSC                      0.149    -0.002
C1CC2CSC2CCN1 + ClCl ⇌ ClC1CNCCC2CSC12 + Cl                        -1.337   -1.312
C1CC2CSC2CCN1 + ClCl ⇌ ClC1CC2CSC2CCN1 + Cl                        -1.491   -1.462
C1CC2CSC2CCN1 + OO ⇌ O=S1CC2CCNCCC21 + O                           -2.344   -2.283